**Torsional energies, calculated (gas phase, the rest relaxed at each angle, atoms numbered as in the SMILES, hydrogens last, ±0.1 kcal/mol)**

C[Si](C)(C)C=O

C1-Si2-C5-O6 angle (degrees)	energy (kcal/mol)
0	0.0
15	0.0
30	0.1
45	0.2
60	0.2
75	0.2
90	0.1
105	0.0
120	0.0
135	0.0
150	0.1
165	0.2
180	0.2
195	0.2
210	0.1
225	0.0
240	0.0
255	0.0
270	0.1
285	0.2
300	0.2
315	0.2
330	0.1
345	0.0

O=[N+]([O-])c1ccc(C2=NCCO2)cc1

O1-N2-C4-C5 angle (degrees)	energy (kcal/mol)
0	0.0
15	0.2
30	0.9
45	2.0
60	3.5
75	4.8
90	5.3
105	4.7
120	3.5
135	2.0
150	0.8
165	0.2
180	0.0
195	0.2
210	0.8
225	2.0
240	3.5
255	4.7
270	5.3
285	4.8
300	3.5
315	2.0
330	0.9
345	0.2